## Heats of reaction (computed, isolated molecules, 298.15 K, from a machine-learned potential, ±3 kJ/mol)

reaction                                                          type                                           ΔH (kJ/mol)  Gibbs energy of reaction (kJ/mol)
CC(=O)NC=C(C)O + hydrogen bromide (Br) = CC(=O)NCC(C)(O)Br        addition of hydrogen bromide to the C=C bond   -66.3        -20.1
CC(=O)NC=C(O)CF + 1,3-butadiene (C=CC=C) = CC(=O)NC1CC=CCC1(O)CF  Diels-Alder reaction with 1,3-butadiene        -160.1       -95.9
CC(=O)NC=C(O)CF + water (O) = acetic acid (CC(=O)O) + NC=C(O)CF   hydrolysis of the C(=O)-N bond                 24.6         15.8
CC(=O)NCC(O)=CO + hydrogen ([H][H]) = CC(=O)NCC(O)CO              hydrogenation of the C=C bond                  -100.7       -61.2
CC(=O)NCC(O)=CO + hydrogen chloride (Cl) = CC(=O)NCC(O)C(O)Cl     addition of hydrogen chloride to the C=C bond  -56.9        -7.2
CC(C)CC(O)=CC=O + water (O) = CC(C)CC(O)C(O)C=O                   addition of water to the C=C bond              32.8         79.2
CC(C)CC(O)=CC=O + water (O) = CC(C)CC(O)(O)CC=O                   addition of water to the C=C bond              -5.9         39.9